**Computed enthalpies of homolysis (isolated molecules, 298.15 K, from a machine-learned potential, ±1.9 kJ/mol)**

**C=CC1NCCO1**

bond: radicals formed; enthalpy of homolysis (kJ/mol)
- C-H: C=C[C]1NCCO1 + [H] (hydrogen atom); 327.5
- N-H: C=CC1[N]CCO1 + [H] (hydrogen atom); 391.7
- C-H: C=CC1NC[CH]O1 + [H] (hydrogen atom); 394.5
- C-H: C=CC1N[CH]CO1 + [H] (hydrogen atom); 394.9
- C-C: [CH]=C (vinyl radical) + [CH]1NCCO1; 401.5
- C-H: C=[C]C1NCCO1 + [H] (hydrogen atom); 460.5
- C-H: [CH]=CC1NCCO1 + [H] (hydrogen atom); 468.0

**FCN=CCC1CC1**

- C-N: [CH2]F + [N]=CCC1CC1; 337.5
- C-H: FCN=C[CH]C1CC1 + [H] (hydrogen atom); 354.9
- C-H: F[CH]N=CCC1CC1 + [H] (hydrogen atom); 359.1
- C-C: [CH2]C=NCF + [CH]1CC1; 365.9
- C-C: [CH]=NCF + [CH2]C1CC1; 377.1
- C-H: FCN=[C]CC1CC1 + [H] (hydrogen atom); 417.0
- C-F: [F] (fluorine atom) + [CH2]N=CCC1CC1; 439.3
- C-H: FCN=CC[C]1CC1 + [H] (hydrogen atom); 446.3
- C-H: FCN=CCC1[CH]C1 + [H] (hydrogen atom); 455.5

**Oc1nc(Br)cs1**

- O-H: [O]c1nc(Br)cs1 + [H] (hydrogen atom); 331.9
- C-Br: Oc1n[c]cs1 + [Br] (bromine atom); 343.7
- C-O: [OH] (hydroxyl radical) + Brc1cs[c]n1; 476.9
- C-H: Oc1nc(Br)[c]s1 + [H] (hydrogen atom); 503.1

**O=[N+]([O-])CC=NCCc1ccccc1**

- C-N: O=[N+][O-] + [CH2]C=NCCc1ccccc1; 205.9
- C-C: [CH2]N=CC[N+](=O)[O-] + [CH2]c1ccccc1 (benzyl radical); 284.6
- C-N: [N]=CC[N+](=O)[O-] + [CH2]Cc1ccccc1; 336.5
- C-H: O=[N+]([O-])CC=N[CH]Cc1ccccc1 + [H] (hydrogen atom); 365.6
- C-H: O=[N+]([O-])[CH]C=NCCc1ccccc1 + [H] (hydrogen atom); 373.2
- C-C: [CH2][N+](=O)[O-] + [CH]=NCCc1ccccc1; 377.7
- C-H: O=[N+]([O-])CC=NC[CH]c1ccccc1 + [H] (hydrogen atom); 381.7
- C-H: O=[N+]([O-])C[C]=NCCc1ccccc1 + [H] (hydrogen atom); 416.7
- C-C: [CH2]CN=CC[N+](=O)[O-] + [c]1ccccc1 (phenyl radical); 441.6
- C-H: O=[N+]([O-])CC=NCCc1[c]cccc1 + [H] (hydrogen atom); 470.2
- C-H: O=[N+]([O-])CC=NCCc1cc[c]cc1 + [H] (hydrogen atom); 473.1
- C-H: O=[N+]([O-])CC=NCCc1c[c]ccc1 + [H] (hydrogen atom); 474.2